Tautomers, calculated (gas phase, 298.15 K, machine-learned potential, ±1.9 kJ/mol):

tautomer A: tautomer B | ΔH (A to B) (kJ/mol) | ΔG (A to B) (kJ/mol)
NCc1cc(C2CC2)n[nH]1: NCc1cc(C2CC2)[nH]n1 | 8 | 6
NCc1cc(CC(=O)O)n[nH]1: NCc1cc(C=C(O)O)[nH]n1 | 92 | 89
NCc1cc(CC(=O)O)n[nH]1: NCC1=CC(=CC(=O)O)NN1 | 78 | 79
NCc1cc(CC(=O)O)n[nH]1: NCc1cc(C=C(O)O)n[nH]1 | 57 | 58
NCc1cc(CC(=O)O)n[nH]1: NCc1cc(CC(=O)O)[nH]n1 | 5 | 3
NCc1cc(Cc2ccccc2)n[nH]1: NCc1cc(Cc2ccccc2)[nH]n1 | 5 | 4
NCc1cc(O)n[nH]1: NCC1=NN=C(O)C1 | 62 | 61
NCc1cc(O)n[nH]1: NCC1=NNC(=O)C1 | 4 | 1
NCc1cc(O)n[nH]1: NCc1cc(=O)[nH][nH]1 | 24 | 25
NCc1cc(O)n[nH]1: NCc1cc(O)[nH]n1 | 20 | 18
NCc1ccn[nH]1: NCc1cc[nH]n1 | 4 | 3
Nc1cc(-c2ccc(F)cc2)[nH]n1: N=c1cc(-c2ccc(F)cc2)[nH][nH]1 | 85 | 87
Nc1cc(-c2ccc(F)cc2)[nH]n1: NC1=NN=C(c2ccc(F)cc2)C1 | 53 | 53
Nc1cc(-c2ccc(F)cc2)[nH]n1: N=C1CC(c2ccc(F)cc2)=NN1 | 53 | 53
Nc1cc(-c2ccc(F)cc2)[nH]n1: Nc1cc(-c2ccc(F)cc2)n[nH]1 | 6 | 5
Nc1cc(Br)[nH]n1: NC1=NN=C(Br)C1 | 54 | 54
Nc1cc(Br)[nH]n1: Nc1cc(Br)n[nH]1 | 6 | 5
Nc1cc(Br)[nH]n1: N=C1CC(Br)=NN1 | 57 | 58
Nc1cc(Br)[nH]n1: N=c1cc(Br)[nH][nH]1 | 88 | 90
Nc1cc(C(F)(F)F)n[nH]1: Nc1cc(C(F)(F)F)[nH]n1 | -5 | -4
Nc1cc(C(F)(F)F)n[nH]1: N=c1cc(C(F)(F)F)[nH][nH]1 | 90 | 93
Nc1cc(C(F)(F)F)n[nH]1: NC1=NN=C(C(F)(F)F)C1 | 57 | 57
Nc1cc(C(F)(F)F)n[nH]1: N=C1CC(C(F)(F)F)=NN1 | 57 | 56
Nc1cc(CC(=O)O)n[nH]1: N=C1CC(CC(=O)O)=NN1 | 49 | 48
Nc1cc(CC(=O)O)n[nH]1: N=C1CC(=CC(=O)O)NN1 | 82 | 84
Nc1cc(CC(=O)O)n[nH]1: NC1=NN=C(CC(=O)O)C1 | 47 | 48
Nc1cc(CC(=O)O)n[nH]1: NC1=NN=C(C=C(O)O)C1 | 83 | 87
Nc1cc(CF)n[nH]1: NC1=NN=C(CF)C1 | 50 | 51
Nc1cc(CF)n[nH]1: N=C1CC(CF)=NN1 | 50 | 52
Nc1cc(CF)n[nH]1: Nc1cc(CF)[nH]n1 | -5 | -4
Nc1cc(CF)n[nH]1: N=c1cc(CF)[nH][nH]1 | 82 | 85
Nc1cc(Cc2ccccc2)[nH]n1: N=c1cc(Cc2ccccc2)[nH][nH]1 | 83 | 85
Nc1cc(Cc2ccccc2)[nH]n1: Nc1cc(Cc2ccccc2)n[nH]1 | 9 | 8
Nc1cc(Cc2ccccc2)[nH]n1: N=C1CC(Cc2ccccc2)=NN1 | 55 | 55
Nc1cc(Cc2ccccc2)[nH]n1: NC1=NN=C(Cc2ccccc2)C1 | 54 | 54
Nc1cc(Cc2ccccc2)n[nH]1: NC1=NN=C(Cc2ccccc2)C1 | 45 | 47
Nc1cc(Cc2ccccc2)n[nH]1: Nc1cc(Cc2ccccc2)[nH]n1 | -9 | -8
Nc1cc(Cc2ccccc2)n[nH]1: N=c1cc(Cc2ccccc2)[nH][nH]1 | 74 | 77
Nc1cc(Cc2ccccc2)n[nH]1: N=C1CC(Cc2ccccc2)=NN1 | 46 | 47